# Bond lengths and angles of COC[C@@H](O)/C=C\C(=O)P(C)C (calculated, isolated molecules, atoms numbered as in the SMILES, hydrogens last)

bond: length (Å)
- C1-O2: 1.409
- O2-C3: 1.416
- C3-C4: 1.518
- C4-O5: 1.417
- C4-C6: 1.505
- C6=C7: 1.341
- C7-C8: 1.479
- C8=O9: 1.221
- C8-P10: 1.859
- P10-C11: 1.827
- P10-C12: 1.844

angle: value (degrees)
- C1-O2-C3: 111.9
- O2-C3-C4: 106.5
- C3-C4-O5: 109.9
- C3-C4-C6: 111.1
- O5-C4-C6: 110.1
- C4-C6-C7: 127.2
- C6-C7-C8: 124.6
- C7-C8-O9: 122.9
- C7-C8-P10: 115.7
- O9-C8-P10: 121.3
- C8-P10-C11: 98.4
- C8-P10-C12: 98.5
- C11-P10-C12: 100.6